Calculated positions (Å), relaxed molecules. Atoms in the order of the SMILES, hydrogens last

# C[Si](C)(C)CC(=O)NC[N+](=O)[O-]

Angles: C1–Si2–C3 110°, C1–Si2–C4 111°, C1–Si2–C5 106°, C3–Si2–C4 111°, C3–Si2–C5 109°, C4–Si2–C5 109°, Si2–C5–C6 113°, C5–C6–O7 124°, C5–C6–N8 115°, O7–C6–N8 120°, C6–N8–C9 119°, N8–C9–N10 113°, C9–N10–O11 119°, C9–N10–O12 115°, O11–N10–O12 126°

| atom | x (Å) | y (Å) | z (Å) |
| --- | --- | --- | --- |
| C1 | 2.821 | 1.681 | 0.117 |
| Si2 | 1.130 | 0.908 | 0.274 |
| C3 | 1.073 | -0.211 | 1.768 |
| C4 | -0.201 | 2.201 | 0.368 |
| C5 | 0.874 | -0.141 | -1.292 |
| C6 | -0.534 | -0.604 | -1.454 |
| O7 | -1.386 | 0.002 | -2.071 |
| N8 | -0.844 | -1.800 | -0.823 |
| C9 | -2.192 | -2.181 | -0.728 |
| N10 | -2.964 | -1.396 | 0.336 |
| O11 | -2.345 | -0.652 | 1.076 |
| O12 | -4.162 | -1.607 | 0.369 |
| H13 | 2.878 | 2.329 | -0.757 |
| H14 | 3.052 | 2.285 | 0.996 |
| H15 | 3.599 | 0.921 | 0.023 |
| H16 | 1.306 | 0.354 | 2.672 |
| H17 | 0.079 | -0.640 | 1.899 |
| H18 | 1.803 | -1.020 | 1.692 |
| H19 | -1.183 | 1.739 | 0.469 |
| H20 | -0.042 | 2.853 | 1.228 |
| H21 | -0.214 | 2.820 | -0.530 |
| H22 | 1.566 | -0.985 | -1.261 |
| H23 | 1.119 | 0.480 | -2.153 |
| H24 | -0.200 | -2.144 | -0.132 |
| H25 | -2.725 | -1.971 | -1.648 |
| H26 | -2.307 | -3.220 | -0.436 |

# CC=C=CCF

Angles: C1–C2–C3 124°, C2–C3–C4 179°, C3–C4–C5 122°, C4–C5–F6 110°

| atom | x (Å) | y (Å) | z (Å) |
| --- | --- | --- | --- |
| C1 | -0.796 | -1.634 | 1.480 |
| C2 | -0.198 | -1.402 | 0.122 |
| C3 | 0.415 | -0.303 | -0.231 |
| C4 | 1.014 | 0.804 | -0.592 |
| C5 | 0.282 | 1.939 | -1.228 |
| F6 | 0.405 | 3.082 | -0.443 |
| H7 | -1.864 | -1.835 | 1.400 |
| H8 | -0.334 | -2.498 | 1.958 |
| H9 | -0.652 | -0.767 | 2.119 |
| H10 | -0.279 | -2.201 | -0.608 |
| H11 | 2.081 | 0.921 | -0.442 |
| H12 | -0.777 | 1.711 | -1.329 |
| H13 | 0.701 | 2.184 | -2.204 |

# CC(C)(C)c1ccc(-c2ccc(F)cc2)[nH]1

Angles: C1–C2–C3 109°, C1–C2–C4 109°, C1–C2–C5 110°, C3–C2–C4 109°, C3–C2–C5 110°, C4–C2–C5 109°, C2–C5–C6 132°, C2–C5–N16 121°, C6–C5–N16 107°, C5–C6–C7 108°, C6–C7–C8 108°, C7–C8–C9 131°, C7–C8–N16 107°, C9–C8–N16 122°, C8–C9–C10 120°, C8–C9–C15 122°, C10–C9–C15 118°, C9–C10–C11 121°, C10–C11–C12 119°, C11–C12–F13 119°, C11–C12–C14 122°, F13–C12–C14 119°, C12–C14–C15 119°, C9–C15–C14 121°, C5–N16–C8 111°

| atom | x (Å) | y (Å) | z (Å) |
| --- | --- | --- | --- |
| C1 | 0.682 | 2.853 | -1.346 |
| C2 | -0.531 | 2.555 | -0.458 |
| C3 | -0.249 | 3.044 | 0.967 |
| C4 | -1.745 | 3.297 | -1.006 |
| C5 | -0.809 | 1.078 | -0.448 |
| C6 | -1.911 | 0.348 | -0.834 |
| C7 | -1.636 | -1.023 | -0.586 |
| C8 | -0.368 | -1.105 | -0.056 |
| C9 | 0.418 | -2.256 | 0.375 |
| C10 | -0.221 | -3.434 | 0.779 |
| C11 | 0.506 | -4.543 | 1.185 |
| C12 | 1.887 | -4.463 | 1.199 |
| F13 | 2.597 | -5.532 | 1.603 |
| C14 | 2.559 | -3.320 | 0.813 |
| C15 | 1.816 | -2.222 | 0.395 |
| N16 | 0.123 | 0.178 | 0.011 |
| H17 | 0.882 | 3.926 | -1.361 |
| H18 | 0.503 | 2.519 | -2.367 |
| H19 | 1.579 | 2.352 | -0.979 |
| H20 | -1.100 | 2.845 | 1.617 |
| H21 | 0.625 | 2.552 | 1.396 |
| H22 | -0.056 | 4.118 | 0.965 |
| H23 | -2.625 | 3.116 | -0.389 |
| H24 | -1.549 | 4.369 | -1.014 |
| H25 | -1.970 | 2.984 | -2.026 |
| H26 | -2.813 | 0.753 | -1.258 |
| H27 | -2.279 | -1.859 | -0.803 |
| H28 | -1.302 | -3.470 | 0.792 |
| H29 | 0.017 | -5.452 | 1.503 |
| H30 | 3.638 | -3.300 | 0.830 |
| H31 | 2.341 | -1.340 | 0.054 |
| H32 | 0.991 | 0.429 | 0.444 |

# C/C=C/[C@@H]1C[C@@H]1C(C)(C)C

Angles: C1–C2–C3 124°, C2–C3–C4 124°, C3–C4–C5 120°, C3–C4–C6 125°, C5–C4–C6 59°, C4–C5–C6 60°, C4–C6–C5 60°, C4–C6–C7 128°, C5–C6–C7 126°, C6–C7–C8 115°, C6–C7–C9 108°, C6–C7–C10 107°, C8–C7–C9 109°, C8–C7–C10 108°, C9–C7–C10 109°

C2=C3 E: C1 and C4 on opposite sides

| atom | x (Å) | y (Å) | z (Å) |
| --- | --- | --- | --- |
| C1 | -0.034 | 3.928 | 0.347 |
| C2 | -0.451 | 2.630 | 0.960 |
| C3 | 0.248 | 1.496 | 0.871 |
| C4 | -0.156 | 0.229 | 1.512 |
| C5 | 0.870 | -0.856 | 1.760 |
| C6 | -0.255 | -1.109 | 0.803 |
| C7 | -0.105 | -1.386 | -0.685 |
| C8 | 1.082 | -0.697 | -1.355 |
| C9 | -1.393 | -0.946 | -1.381 |
| C10 | 0.068 | -2.899 | -0.846 |
| H11 | 0.911 | 3.822 | -0.185 |
| H12 | -0.783 | 4.290 | -0.357 |
| H13 | 0.089 | 4.702 | 1.107 |
| H14 | -1.385 | 2.623 | 1.515 |
| H15 | 1.187 | 1.506 | 0.329 |
| H16 | -0.899 | 0.361 | 2.288 |
| H17 | 0.873 | -1.363 | 2.713 |
| H18 | 1.850 | -0.672 | 1.342 |
| H19 | -1.049 | -1.718 | 1.223 |
| H20 | 2.018 | -0.906 | -0.838 |
| H21 | 1.181 | -1.071 | -2.375 |
| H22 | 0.945 | 0.381 | -1.413 |
| H23 | -2.257 | -1.458 | -0.957 |
| H24 | -1.354 | -1.175 | -2.448 |
| H25 | -1.542 | 0.128 | -1.265 |
| H26 | 0.987 | -3.235 | -0.363 |
| H27 | 0.118 | -3.169 | -1.902 |
| H28 | -0.767 | -3.437 | -0.398 |

# CP(C)CC(=O)O/N=C\[SiH3]

Angles: C1–P2–C3 99°, C1–P2–C4 101°, C3–P2–C4 101°, P2–C4–C5 113°, C4–C5–O6 127°, C4–C5–O7 109°, O6–C5–O7 124°, C5–O7–N8 113°, O7–N8–C9 108°, N8–C9–Si10 125°

N8=C9 Z: O7 and Si10 on the same side

| atom | x (Å) | y (Å) | z (Å) |
| --- | --- | --- | --- |
| C1 | -1.027 | 0.883 | -1.347 |
| P2 | -0.596 | 2.290 | -0.248 |
| C3 | -2.102 | 2.326 | 0.796 |
| C4 | 0.609 | 1.473 | 0.918 |
| C5 | 0.160 | 0.128 | 1.384 |
| O6 | -0.627 | -0.102 | 2.253 |
| O7 | 0.757 | -0.838 | 0.601 |
| N8 | 0.288 | -2.150 | 0.880 |
| C9 | 0.870 | -2.959 | 0.078 |
| Si10 | 2.120 | -2.455 | -1.238 |
| H11 | -1.779 | 1.231 | -2.056 |
| H12 | -1.427 | 0.026 | -0.805 |
| H13 | -0.150 | 0.570 | -1.912 |
| H14 | -1.973 | 3.051 | 1.599 |
| H15 | -2.932 | 2.657 | 0.174 |
| H16 | -2.336 | 1.354 | 1.231 |
| H17 | 0.704 | 2.129 | 1.781 |
| H18 | 1.569 | 1.407 | 0.410 |
| H19 | 0.558 | -3.986 | 0.238 |
| H20 | 2.526 | -3.683 | -1.945 |
| H21 | 1.492 | -1.521 | -2.186 |
| H22 | 3.294 | -1.832 | -0.605 |

# C[Si](C)(C)[C@@H]1C[C@@H]1/C=C/Cl

Angles: C1–Si2–C3 110°, C1–Si2–C4 110°, C1–Si2–C5 109°, C3–Si2–C4 108°, C3–Si2–C5 112°, C4–Si2–C5 107°, Si2–C5–C6 124°, Si2–C5–C7 126°, C6–C5–C7 59°, C5–C6–C7 61°, C5–C7–C6 60°, C5–C7–C8 121°, C6–C7–C8 120°, C7–C8–C9 123°, C8–C9–Cl10 123°

C8=C9 E: C7 and Cl10 on opposite sides

| atom | x (Å) | y (Å) | z (Å) |
| --- | --- | --- | --- |
| C1 | -0.653 | -1.880 | -1.034 |
| Si2 | -0.521 | -0.900 | 0.548 |
| C3 | -1.973 | 0.271 | 0.693 |
| C4 | -0.541 | -2.052 | 2.020 |
| C5 | 1.118 | -0.009 | 0.587 |
| C6 | 1.308 | 1.400 | 1.095 |
| C7 | 1.550 | 1.107 | -0.357 |
| C8 | 0.626 | 1.639 | -1.371 |
| C9 | 1.001 | 1.917 | -2.616 |
| Cl10 | -0.090 | 2.552 | -3.796 |
| H11 | 0.168 | -2.592 | -1.124 |
| H12 | -1.588 | -2.441 | -1.076 |
| H13 | -0.617 | -1.220 | -1.902 |
| H14 | -2.157 | 0.833 | -0.223 |
| H15 | -1.840 | 0.984 | 1.509 |
| H16 | -2.877 | -0.303 | 0.906 |
| H17 | 0.313 | -2.731 | 2.001 |
| H18 | -0.502 | -1.494 | 2.957 |
| H19 | -1.448 | -2.659 | 2.030 |
| H20 | 1.944 | -0.670 | 0.837 |
| H21 | 0.421 | 1.971 | 1.336 |
| H22 | 2.165 | 1.614 | 1.716 |
| H23 | 2.586 | 1.070 | -0.668 |
| H24 | -0.402 | 1.820 | -1.080 |
| H25 | 2.005 | 1.772 | -2.988 |

# C=C(C)c1ccccc1

Angles: C1–C2–C3 120°, C1–C2–C4 123°, C3–C2–C4 118°, C2–C4–C5 122°, C2–C4–C9 120°, C5–C4–C9 117°, C4–C5–C6 121°, C5–C6–C7 120°, C6–C7–C8 119°, C7–C8–C9 120°, C4–C9–C8 121°

| atom | x (Å) | y (Å) | z (Å) |
| --- | --- | --- | --- |
| C1 | 1.856 | -1.567 | 0.749 |
| C2 | 1.414 | -0.397 | 0.269 |
| C3 | 2.400 | 0.692 | -0.053 |
| C4 | -0.023 | -0.113 | 0.038 |
| C5 | -1.022 | -1.059 | 0.310 |
| C6 | -2.360 | -0.775 | 0.091 |
| C7 | -2.744 | 0.467 | -0.409 |
| C8 | -1.772 | 1.416 | -0.686 |
| C9 | -0.428 | 1.127 | -0.465 |
| H10 | 1.197 | -2.385 | 0.997 |
| H11 | 2.913 | -1.730 | 0.902 |
| H12 | 2.347 | 0.974 | -1.105 |
| H13 | 3.413 | 0.357 | 0.159 |
| H14 | 2.205 | 1.589 | 0.535 |
| H15 | -0.755 | -2.030 | 0.700 |
| H16 | -3.107 | -1.524 | 0.312 |
| H17 | -3.789 | 0.688 | -0.579 |
| H18 | -2.052 | 2.384 | -1.075 |
| H19 | 0.309 | 1.884 | -0.689 |

# C#Cc1ncccc1O

Angles: C1–C2–C3 174°, C2–C3–N4 119°, C2–C3–C8 118°, N4–C3–C8 123°, C3–N4–C5 118°, N4–C5–C6 123°, C5–C6–C7 119°, C6–C7–C8 118°, C3–C8–C7 119°, C3–C8–O9 122°, C7–C8–O9 119°

| atom | x (Å) | y (Å) | z (Å) |
| --- | --- | --- | --- |
| C1 | -2.320 | 0.072 | 2.238 |
| C2 | -1.618 | 0.064 | 1.254 |
| C3 | -0.668 | 0.041 | 0.183 |
| N4 | -1.108 | 0.130 | -1.080 |
| C5 | -0.199 | 0.106 | -2.050 |
| C6 | 1.169 | -0.005 | -1.814 |
| C7 | 1.625 | -0.096 | -0.511 |
| C8 | 0.689 | -0.074 | 0.514 |
| O9 | 1.113 | -0.163 | 1.794 |
| H10 | -2.978 | 0.082 | 3.071 |
| H11 | -0.580 | 0.179 | -3.059 |
| H12 | 1.862 | -0.019 | -2.643 |
| H13 | 2.674 | -0.185 | -0.270 |
| H14 | 0.340 | -0.132 | 2.372 |